Calculated conformers (gas phase, atoms numbered as in the SMILES, hydrogens last, ±0.4 kJ/mol)

**C[C@H]1CNCO[C@H]1C(=O)Nc1cncc2c1CCC[C@@H]2C=O**

| conformer | shape | ΔE (kJ/mol) |
| --- | --- | --- |
| 1 | O6-C7-C8-O9 -178°; C7-C8-N10-C11 177°; C8-N10-C11-C12 15°; C19-C20-C21-O22 -7°; C1 on C2 axial; C8 on C7 equatorial; hydrogen bond N10-H···O6 2.00 Å | 0.0 |
| 2 | O6-C7-C8-O9 -179°; C7-C8-N10-C11 179°; C8-N10-C11-C12 -8°; C19-C20-C21-O22 8°; hydrogen bond N10-H···O6 2.00 Å | 0.3 |
| 3 | O6-C7-C8-O9 -177°; C7-C8-N10-C11 170°; C8-N10-C11-C12 -123°; C19-C20-C21-O22 0°; C1 on C2 axial; C8 on C7 equatorial | 0.4 |
| 4 | O6-C7-C8-O9 -177°; C7-C8-N10-C11 177°; C8-N10-C11-C12 19°; C19-C20-C21-O22 6°; hydrogen bond N10-H···O6 2.01 Å | 9.4 |
| 5 | O6-C7-C8-O9 -176°; C7-C8-N10-C11 179°; C8-N10-C11-C12 10°; C19-C20-C21-O22 7°; hydrogen bond N10-H···O6 1.98 Å | 10.7 |

**C[C@H]1CNCO[C@@H]1C(=O)Nc1cncc2c1CCC[C@H]2C=O**

| conformer | shape | ΔE (kJ/mol) |
| --- | --- | --- |
| 1 | O6-C7-C8-O9 164°; C7-C8-N10-C11 -180°; C8-N10-C11-C12 17°; C19-C20-C21-O22 -8°; C1 on C2 equatorial; C8 on C7 equatorial; hydrogen bond N10-H···O6 1.99 Å | 0.0 |
| 2 | O6-C7-C8-O9 164°; C7-C8-N10-C11 -179°; C8-N10-C11-C12 18°; C19-C20-C21-O22 -100°; C1 on C2 equatorial; C8 on C7 equatorial; hydrogen bond N10-H···O6 1.99 Å | 7.5 |
| 3 | O6-C7-C8-O9 162°; C7-C8-N10-C11 -179°; C8-N10-C11-C12 7°; C19-C20-C21-O22 -96°; C1 on C2 equatorial; C8 on C7 equatorial; hydrogen bond N10-H···O6 2.00 Å | 7.7 |
| 4 | O6-C7-C8-O9 160°; C7-C8-N10-C11 -178°; C8-N10-C11-C12 15°; C19-C20-C21-O22 -9°; C1 on C2 equatorial; C8 on C7 equatorial; hydrogen bond N10-H···O6 2.01 Å | 12.5 |
| 5 | O6-C7-C8-O9 -157°; C7-C8-N10-C11 178°; C8-N10-C11-C12 -7°; C19-C20-C21-O22 -8°; C1 on C2 axial; C8 on C7 axial; hydrogen bond N10-H···O6 2.10 Å | 21.6 |

**C[C@H]1CNCO[C@@H]1C(=O)Nc1cncc2c1CCC[C@@H]2C=O**

| conformer | shape | ΔE (kJ/mol) |
| --- | --- | --- |
| 1 | O6-C7-C8-O9 165°; C7-C8-N10-C11 180°; C8-N10-C11-C12 11°; C19-C20-C21-O22 9°; C1 on C2 equatorial; C8 on C7 equatorial; hydrogen bond N10-H···O6 1.99 Å | 0.0 |
| 2 | O6-C7-C8-O9 165°; C7-C8-N10-C11 -179°; C8-N10-C11-C12 5°; C19-C20-C21-O22 -115°; C1 on C2 equatorial; C8 on C7 equatorial; hydrogen bond N10-H···O6 1.99 Å | 6.3 |
| 3 | O6-C7-C8-O9 168°; C7-C8-N10-C11 -175°; C8-N10-C11-C12 121°; C19-C20-C21-O22 117°; C1 on C2 equatorial; C8 on C7 equatorial | 7.4 |
| 4 | O6-C7-C8-O9 165°; C7-C8-N10-C11 179°; C8-N10-C11-C12 3°; C19-C20-C21-O22 103°; C1 on C2 equatorial; C8 on C7 equatorial; hydrogen bond N10-H···O6 1.99 Å | 7.6 |
| 5 | O6-C7-C8-O9 164°; C7-C8-N10-C11 -169°; C8-N10-C11-C12 113°; C19-C20-C21-O22 109°; C1 on C2 equatorial; C8 on C7 equatorial | 21.3 |

**C=C[C@]1(C(F)(F)F)NCC[C@H](OC)[C@H]1CO**

| conformer | shape | ΔE (kJ/mol) |
| --- | --- | --- |
| 1 | C1-C2-C3-C4 3°; C2-C3-C4-F5 -65°; C10-C11-O12-C13 75°; C11-C14-C15-O16 -78°; C14-C15-O16-H32 50°; C2 on C3 equatorial; C4 on C3 axial; O12 on C11 equatorial; C15 on C14 equatorial; hydrogen bond O16-H···O12 1.96 Å | 0.0 |
| 2 | C1-C2-C3-C4 -130°; C2-C3-C4-F5 180°; C10-C11-O12-C13 75°; C11-C14-C15-O16 -82°; C14-C15-O16-H32 54°; C2 on C3 equatorial; C4 on C3 axial; O12 on C11 equatorial; C15 on C14 equatorial; hydrogen bond O16-H···O12 1.99 Å | 3.4 |
| 3 | C1-C2-C3-C4 0°; C2-C3-C4-F5 56°; C10-C11-O12-C13 68°; C11-C14-C15-O16 40°; C14-C15-O16-H32 -75°; C2 on C3 equatorial; C4 on C3 axial; O12 on C11 equatorial; C15 on C14 equatorial | 9.8 |
| 4 | C1-C2-C3-C4 0°; C2-C3-C4-F5 179°; C10-C11-O12-C13 76°; C11-C14-C15-O16 -79°; C14-C15-O16-H32 53°; C2 on C3 equatorial; C4 on C3 axial; O12 on C11 equatorial; C15 on C14 equatorial; hydrogen bond O16-H···O12 1.96 Å | 11.7 |
| 5 | C1-C2-C3-C4 -132°; C2-C3-C4-F5 -60°; C10-C11-O12-C13 93°; C11-C14-C15-O16 43°; C14-C15-O16-H32 84°; C2 on C3 equatorial; C4 on C3 axial; O12 on C11 equatorial; C15 on C14 equatorial | 14.2 |

**C=C[C@]1(C(F)(F)F)NCC[C@H](OC)[C@@H]1CO**

| conformer | shape | ΔE (kJ/mol) |
| --- | --- | --- |
| 1 | C1-C2-C3-C4 134°; C2-C3-C4-F5 -60°; C10-C11-O12-C13 172°; C11-C14-C15-O16 148°; C14-C15-O16-H32 79°; C2 on C3 equatorial; C4 on C3 axial; O12 on C11 equatorial; C15 on C14 axial | 0.0 |
| 2 | C1-C2-C3-C4 -13°; C2-C3-C4-F5 -57°; C10-C11-O12-C13 164°; C11-C14-C15-O16 -71°; C14-C15-O16-H32 -26°; C2 on C3 equatorial; C4 on C3 axial; O12 on C11 equatorial; C15 on C14 axial; hydrogen bond O16-H···N8 2.02 Å | 9.0 |
| 3 | C1-C2-C3-C4 125°; C2-C3-C4-F5 -64°; C10-C11-O12-C13 -28°; C11-C14-C15-O16 -64°; C14-C15-O16-H32 -42°; C2 on C3 equatorial; C4 on C3 axial; O12 on C11 equatorial; C15 on C14 axial; hydrogen bond O16-H···N8 2.18 Å | 10.9 |
| 4 | C1-C2-C3-C4 89°; C2-C3-C4-F5 56°; C10-C11-O12-C13 81°; C11-C14-C15-O16 58°; C14-C15-O16-H32 78°; C2 on C3 axial; C4 on C3 equatorial; O12 on C11 axial; C15 on C14 equatorial | 11.7 |
| 5 | C1-C2-C3-C4 108°; C2-C3-C4-F5 58°; C10-C11-O12-C13 72°; C11-C14-C15-O16 -71°; C14-C15-O16-H32 -179°; C2 on C3 equatorial; C4 on C3 axial; O12 on C11 equatorial; C15 on C14 axial; hydrogen bond N8-H···O16 2.28 Å | 12.5 |

**CC(C)c1cnc(C(F)F)[nH]1**

| conformer | shape | ΔE (kJ/mol) |
| --- | --- | --- |
| 1 | C1-C2-C4-C5 -117°; N6-C7-C8-F9 -111° | 0.0 |
| 2 | C1-C2-C4-C5 -118°; N6-C7-C8-F9 -122° | 0.6 |